Calculated enthalpies of isomers (isolated molecules, 298.15 K)

C3H6F2 (±1 kJ/mol):

isomer	relative enthalpy (kJ/mol)
FCCCF	44.4
C[C@H](F)CF	34.3
CCC(F)F	0.0

C2H5NOS (±0.6 kJ/mol):

isomer	relative enthalpy (kJ/mol)
N[C@H]1O[C@@H]1S	0.5
N[C@H]1O[C@H]1S	0.0

C5H9NO2S (±1.7 kJ/mol):

isomer	relative enthalpy (kJ/mol)
CC(=O)NCSCC=O	40.9
C=C(C)CSC[N+](=O)[O-]	354.5
O=[N+]([O-])CSCC1CC1	397.7
CC(=O)CSCC(N)=O	0.0

C10H16O3 (±2 kJ/mol):

isomer	relative enthalpy (kJ/mol)
C=C[C@H](C[C@@H](C=C)C(=O)OC)OC	199.8
CC(=O)C(=O)/C=C/[C@H](O)C(C)(C)C	113.3
COC(=O)[C@H]1CCC[C@H](C(C)=O)C1	0.0
C=CCCC(=O)O[C@H](C)C[C@@H]1CO1	185.2
CC#CCC(=O)O[C@H](C)CCOC	219.7

C6H9FOSi (±1.7 kJ/mol):

isomer	relative enthalpy (kJ/mol)
F[C@H](C[SiH3])c1ccco1	19.8
FCC[SiH2]c1ccco1	0.0

C8H15NO2 (±0.9 kJ/mol):

isomer	relative enthalpy (kJ/mol)
COC/C(CC1CCC1)=N\O	1.3
COC/C(CC1CCC1)=N/O	0.0